**Enthalpies of homolysis, computed (isolated molecules, 298.15 K, from a machine-learned potential, ±0.5 kcal/mol)**

CCc1ccc2cc(C(F)(F)F)oc2c1

bond	radicals formed	enthalpy of homolysis (kcal/mol)
C-C	[CH3] + [CH2]c1ccc2cc(C(F)(F)F)oc2c1	77.0
C-H	C[CH]c1ccc2cc(C(F)(F)F)oc2c1 + [H]	86.5
C-H	[CH2]Cc1ccc2cc(C(F)(F)F)oc2c1 + [H]	101.7
C-C	[CH2]C + FC(F)(F)c1cc2cc[c]cc2o1	102.8
C-H	CCc1[c]cc2cc(C(F)(F)F)oc2c1 + [H]	113.3
C-H	CCc1c[c]c2cc(C(F)(F)F)oc2c1 + [H]	113.6
C-C	CCc1ccc2c[c]oc2c1 + F[C](F)F	115.0
C-H	CCc1[c]c2oc(C(F)(F)F)cc2cc1 + [H]	115.4
C-F	CCc1ccc2cc([C](F)F)oc2c1 + [F]	117.1
C-H	CCc1ccc2[c]c(C(F)(F)F)oc2c1 + [H]	121.1

CC(CC(N)=O)CC(=O)O

bond	radicals formed	enthalpy of homolysis (kcal/mol)
C-C	C[CH]CC(N)=O + [CH2]C(=O)O	86.6
C-C	C[CH]CC(=O)O + [CH2]C(N)=O	87.0
C-C	[CH3] + NC(=O)C[CH]CC(=O)O	88.8
C-C	[CH2]C(C)CC(=O)O + N[C]=O	89.5
C-C	[CH2]C(C)CC(N)=O + O=[C]O	95.1
C-H	CC([CH]C(N)=O)CC(=O)O + [H]	95.8
C-H	CC([CH]C(=O)O)CC(N)=O + [H]	96.8
C-H	C[C](CC(N)=O)CC(=O)O + [H]	96.9
C-N	CC(C[C]=O)CC(=O)O + [NH2]	100.3
C-H	[CH2]C(CC(N)=O)CC(=O)O + [H]	101.9
O-H	CC(CC(N)=O)CC([O])=O + [H]	110.0
C-O	CC(C[C]=O)CC(N)=O + [OH]	110.7
N-H	CC(CC([NH])=O)CC(=O)O + [H]	113.4

CSCC(=O)OC[SiH3]

bond	radicals formed	enthalpy of homolysis (kcal/mol)
C-S	C[S] + [CH2]C(=O)OC[SiH3]	68.2
C-S	[CH3] + O=C(C[S])OC[SiH3]	75.4
C-O	CSCC([O])=O + [CH2][SiH3]	79.7
C-Si	[CH2]OC(=O)CSC + [SiH3]	81.7
C-C	[CH2]SC + O=[C]OC[SiH3]	85.0
C-H	CS[CH]C(=O)OC[SiH3] + [H]	86.1
C-O	CSC[C]=O + [O]C[SiH3]	92.2
Si-H	CSCC(=O)OC[SiH2] + [H]	92.3
C-H	CSCC(=O)O[CH][SiH3] + [H]	93.6
C-H	[CH2]SCC(=O)OC[SiH3] + [H]	94.8

C=CC1C2C=CC=CC12

bond	radicals formed	enthalpy of homolysis (kcal/mol)
C-H	C=C[C]1C2C=CC=CC12 + [H]	96.1
C-H	C=CC1[C]2C=CC=CC21 + [H]	101.4
C-H	C=[C]C1C2C=CC=CC12 + [H]	106.0
C-C	[CH]=C + [CH]1C2C=CC=CC12	109.9
C-H	C=CC1C2[C]=CC=CC21 + [H]	109.9
C-H	[CH]=CC1C2C=CC=CC12 + [H]	110.9
C-H	C=CC1C2C=[C]C=CC12 + [H]	112.0

CN(C)CC(C)(C)C(C)(C)C

bond	radicals formed	enthalpy of homolysis (kcal/mol)
C-C	[CH2]N(C)C + C[C](C)C(C)(C)C	73.3
C-N	[CH3] + C[N]CC(C)(C)C(C)(C)C	75.4
C-C	C[C](C)CN(C)C + C[C](C)C	75.6
C-N	C[N]C + [CH2]C(C)(C)C(C)(C)C	76.4
C-C	C[C](CN(C)C)C(C)(C)C + [CH3]	81.1
C-C	C[C](C)C(C)(C)CN(C)C + [CH3]	83.8
C-H	[CH2]N(C)CC(C)(C)C(C)(C)C + [H]	91.4
C-H	CN(C)[CH]C(C)(C)C(C)(C)C + [H]	93.8
C-H	[CH2]C(C)(CN(C)C)C(C)(C)C + [H]	100.8
C-H	[CH2]C(C)(C)C(C)(C)CN(C)C + [H]	101.3

CSCNC(=O)CCO

bond	radicals formed	enthalpy of homolysis (kcal/mol)
C-S	C[S] + [CH2]NC(=O)CCO	67.7
C-S	[CH3] + O=C(CCO)NC[S]	75.4
C-C	[CH2]C(=O)NCSC + [CH2]O	85.9
C-N	[CH2]SC + [NH]C(=O)CCO	90.3
C-C	CSCN[C]=O + [CH2]CO	90.9
C-H	CS[CH]NC(=O)CCO + [H]	92.2
C-H	[CH2]SCNC(=O)CCO + [H]	94.5
C-H	CSCNC(=O)[CH]CO + [H]	95.9
C-H	CSCNC(=O)C[CH]O + [H]	96.8
C-O	[CH2]CC(=O)NCSC + [OH]	97.2
C-N	CSC[NH] + O=[C]CCO	98.5
O-H	CSCNC(=O)CC[O] + [H]	107.5
N-H	CSC[N]C(=O)CCO + [H]	108.2